Computed conformers of C(#C[C@]12CCC[C@H]1CCC2)c1nc(O[C@@]23CC[C@H]2CCCN3)c[nH]1 (gas phase, atoms numbered as in the SMILES, hydrogens last, ±0.004 eV)

conformer: shape | energy above the lowest (eV)
1: N12-C13-O14-C15 11°; C13-O14-C15-C16 75°; O14 on C15 axial; C16 on C15 equatorial; C17 on C18 equatorial; hydrogen bond N22-H···N12 2.27 Å | 0.000
2: N12-C13-O14-C15 168°; C13-O14-C15-C16 79°; O14 on C15 axial; C16 on C15 equatorial; C17 on C18 equatorial | 0.125
3: N12-C13-O14-C15 26°; C13-O14-C15-C16 69°; hydrogen bond N22-H···N12 2.28 Å | 0.138
4: N12-C13-O14-C15 22°; C13-O14-C15-C16 70°; hydrogen bond N22-H···N12 2.29 Å | 0.141